**Calculated reaction enthalpies from bond strengths (gas phase, 298.15 K, bond dissociation enthalpies in kcal/mol, ±0.6 kcal/mol)**

CP(C)CC(=O)Cc1ccco1 + ammonia, N → CP(C)CC(=O)CN + furan, c1ccoc1
Broken: C-C in CP(C)CC(=O)Cc1ccco1 106.4, N-H in ammonia, N 107.2
Formed: C-N in CP(C)CC(=O)CN 80.9, C-H in furan, c1ccoc1 119.9
ΔH = 213.6 - 200.8 = 12.8 kcal/mol